A distorted molecule, calculated positions (Å), displacements from the relaxed shape (Å), forces (eV/Å, ±0.009) and work on the way back, half of force times distance (eV). Atoms in the order of the SMILES, hydrogens last

# CP(C)c1ccc(C#N)s1

atom  x (Å)   y (Å)   z (Å)   dx (Å)  dy (Å)  dz (Å)  Fx (eV/Å)  Fy (eV/Å)  Fz (eV/Å)  work (eV)
C1    -0.430  0.969   -2.362  0.004   -0.031  -0.029  -0.125     1.341      1.230      0.039
P2    0.057   1.628   -0.757  -0.029  -0.046  -0.052  0.103      1.175      1.077      0.057
C3    -1.596  2.080   -0.005  -0.030  0.037   -0.013  2.043      -3.963     3.855      0.129
C4    0.470   0.157   0.206   -0.014  0.024   0.032   0.574      -0.828     0.813      0.001
C5    1.662   -0.056  0.950   0.003   0.051   0.106   -7.770     -6.016     -1.505     0.245
C6    1.651   -1.399  1.427   -0.067  -0.013  -0.019  3.459      -1.169     2.028      0.128
C7    0.533   -2.209  1.135   -0.040  -0.099  -0.087  1.624      1.140      1.102      0.137
C8    0.274   -3.523  1.697   -0.014  -0.098  0.023   2.467      10.779     -4.620     0.599
N9    0.006   -4.503  2.077   -0.037  -0.005  0.041   -2.503     -9.697     3.847      -0.149
S10   -0.560  -1.233  0.255   0.005   -0.005  -0.028  -0.382     0.068      -0.333     -0.004
H11   -1.195  0.271   -2.300  0.023   0.023   -0.057  -1.464     -1.266     -0.142     0.027
H12   0.430   0.577   -2.762  0.001   0.015   0.071   1.925      -1.241     -1.074     0.046
H13   -0.671  1.812   -2.958  0.130   -0.011  -0.012  -0.587     0.723      -0.632     0.038
H14   -1.988  2.877   -0.460  -0.007  -0.031  0.051   -1.557     3.117      -1.703     0.086
H15   -2.244  1.177   -0.109  0.017   -0.031  -0.020  0.142      0.806      0.182      0.013
H16   -1.444  2.286   1.166   0.015   -0.010  0.105   -0.333     -0.386     -2.687     0.142
H17   2.335   0.603   0.890   -0.117  -0.021  -0.007  5.509      4.726      0.219      0.373
H18   2.661   -1.778  2.045   0.109   -0.011  0.030   -3.126     0.692      -1.656     0.199

Sum of the work: 2.105 eV. Energy above the relaxed shape: 2.092 eV